Calculated enthalpies of isomers (isolated molecules, 298.15 K):

C9H17NO (±0.02 eV):

| isomer | enthalpy above the lowest of these (eV) |
| --- | --- |
| C1CC[C@@H]2CCNC[C@H]2OC1 | 0.573 |
| C[C@@H]1CN[C@H]2OCCCC[C@@H]12 | 0.390 |
| CC[C@@]1(C(C)=O)CCCCN1 | 0.000 |

C8H12O (±0.008 eV):

| isomer | enthalpy above the lowest of these (eV) |
| --- | --- |
| C(=C/[C@@H]1CO1)/CC1CC1 | 0.067 |
| C(=C\[C@@H]1CO1)/CC1CC1 | 0.000 |